Computed geometry and vibrations (isolated molecules, Å, at the energy minimum)

C[S@@](=O)C[C@H](F)c1ccc(C(F)(F)F)cc1, C10H10F4OS:

Frequencies (harmonic, cm-1): 10, 24, 36, 42, 76, 114, 147, 163, 210, 216, 239, 270, 309, 348, 378, 402, 409, 412, 451, 512, 530, 585, 608, 642, 654, 700, 713, 760, 782, 832, 857, 861, 880, 949, 974, 980, 996, 1026, 1039, 1090, 1100, 1112, 1130, 1178, 1181, 1204, 1209, 1238, 1258, 1328, 1334, 1342, 1358, 1370, 1393, 1431, 1451, 1454, 1475, 1561, 1632, 1671, 3042, 3048, 3075, 3122, 3147, 3159, 3178, 3203, 3212, 3217
Zero-point energy: 5.086 eV
Entropy at 298.15 K (vibrations below 60 cm^-1 counted as 60): 530.4 J/(mol K)
Rotational constants (GHz): 1.307, 0.166, 0.161

26
C[S@@](=O)C[C@H](F)c1ccc(C(F)(F)F)cc1 C10H10F4OS
C -2.738 1.698 3.262
S -1.224 0.764 3.502
O -1.618 -0.638 3.783
C -0.743 0.770 1.754
C 0.472 -0.115 1.559
F 1.558 0.513 2.155
C 0.750 -0.352 0.101
C 1.634 0.460 -0.602
C 1.842 0.251 -1.960
C 1.163 -0.770 -2.614
C 1.348 -0.964 -4.089
F 1.192 -2.242 -4.448
F 0.455 -0.252 -4.794
F 2.560 -0.577 -4.498
C 0.280 -1.588 -1.917
C 0.080 -1.379 -0.560
H -2.496 2.694 2.894
H -3.375 1.160 2.562
H -3.222 1.767 4.233
H -1.590 0.370 1.195
H -0.523 1.789 1.431
H 0.319 -1.064 2.077
H 2.170 1.243 -0.084
H 2.535 0.874 -2.506
H -0.233 -2.389 -2.428
H -0.595 -2.022 -0.010

CS[C@@H](F)CC(C)(C)C, C7H15FS:

Frequencies (harmonic, cm-1): 14, 67, 103, 136, 156, 226, 231, 251, 266, 293, 295, 342, 384, 408, 420, 472, 511, 735, 758, 831, 852, 935, 952, 954, 963, 978, 983, 991, 1049, 1078, 1114, 1206, 1230, 1274, 1293, 1324, 1352, 1366, 1399, 1403, 1408, 1434, 1467, 1476, 1487, 1491, 1492, 1494, 1514, 1515, 1524, 3024, 3026, 3032, 3036, 3051, 3071, 3086, 3100, 3103, 3104, 3105, 3108, 3124, 3142, 3157
Zero-point energy: 5.714 eV
Entropy at 298.15 K (vibrations below 60 cm^-1 counted as 60): 444.1 J/(mol K)
Rotational constants (GHz): 2.642, 0.688, 0.646

24
CS[C@@H](F)CC(C)(C)C C7H15FS
C -1.467 -2.422 -2.820
S -1.997 -1.730 -1.244
C -0.612 -0.627 -0.957
F -0.552 0.328 -1.972
C -0.774 0.058 0.384
C 0.470 0.754 0.959
C 1.570 -0.266 1.247
C 0.048 1.405 2.276
C 1.004 1.834 0.021
H -1.360 -1.635 -3.561
H -0.531 -2.964 -2.707
H -2.243 -3.113 -3.141
H 0.313 -1.199 -1.032
H -1.585 0.783 0.277
H -1.108 -0.694 1.104
H 1.944 -0.730 0.333
H 1.210 -1.055 1.909
H 2.415 0.222 1.733
H -0.729 2.152 2.108
H 0.898 1.901 2.746
H -0.340 0.663 2.974
H 0.224 2.552 -0.234
H 1.819 2.373 0.506
H 1.382 1.411 -0.908

CS[C@@H](F)CC(C)=O, C5H9FOS:

Frequencies (harmonic, cm-1): 27, 63, 82, 115, 153, 169, 210, 263, 377, 396, 448, 522, 592, 738, 796, 826, 892, 941, 982, 990, 1010, 1078, 1106, 1185, 1251, 1270, 1342, 1364, 1377, 1399, 1468, 1477, 1477, 1484, 1494, 1779, 3041, 3054, 3068, 3088, 3112, 3130, 3147, 3159, 3168
Zero-point energy: 3.664 eV
Entropy at 298.15 K (vibrations below 60 cm^-1 counted as 60): 418.3 J/(mol K)
Rotational constants (GHz): 3.896, 0.822, 0.810

17
CS[C@@H](F)CC(C)=O C5H9FOS
C -2.464 -2.183 0.436
S -2.177 -0.407 0.538
C -0.417 -0.401 0.237
F -0.140 -0.801 -1.073
C 0.152 0.987 0.435
C 1.653 0.952 0.176
C 2.154 1.679 -1.037
O 2.379 0.337 0.922
H -3.528 -2.337 0.596
H -1.907 -2.706 1.209
H -2.191 -2.554 -0.548
H 0.079 -1.122 0.886
H -0.008 1.288 1.469
H -0.357 1.686 -0.229
H 1.654 1.277 -1.919
H 1.889 2.735 -0.969
H 3.230 1.568 -1.127

CS[C@@H](F)CCCO, C5H11FOS:

Frequencies (harmonic, cm-1): 65, 76, 123, 150, 169, 194, 214, 308, 354, 392, 422, 477, 600, 739, 764, 791, 834, 890, 977, 982, 992, 1026, 1064, 1103, 1131, 1198, 1229, 1302, 1314, 1352, 1364, 1389, 1400, 1412, 1428, 1477, 1478, 1488, 1494, 1519, 3037, 3047, 3052, 3053, 3075, 3084, 3101, 3106, 3145, 3158, 3840
Zero-point energy: 4.363 eV
Entropy at 298.15 K (vibrations below 60 cm^-1 counted as 60): 410.1 J/(mol K)
Rotational constants (GHz): 3.031, 0.998, 0.921

19
CS[C@@H](F)CCCO C5H11FOS
C -0.517 2.094 2.288
S -1.139 0.938 1.053
C 0.269 0.948 -0.048
F 1.376 0.334 0.570
C -0.020 0.250 -1.360
C -0.643 -1.140 -1.264
C 0.158 -2.139 -0.439
O 1.512 -2.227 -0.854
H -1.309 2.233 3.019
H -0.285 3.052 1.829
H 0.361 1.688 2.781
H 0.576 1.980 -0.213
H 0.927 0.191 -1.899
H -0.676 0.903 -1.938
H -0.745 -1.524 -2.280
H -1.650 -1.074 -0.845
H 0.099 -1.887 0.621
H -0.267 -3.133 -0.569
H 1.975 -1.489 -0.453